**Proton affinities, calculated (isolated molecules, 298.15 K, ±0.02 eV)**

C=Cc1cnno1

ion formed: atom, proton affinity (eV)
- C=Cc1c[nH+]no1: N, 8.516
- C=Cc1cn[nH+]o1: N, 8.269

Nc1noc(F)c1N

- Nc1[nH+]oc(F)c1N: N, 9.187
- Nc1c([NH3+])noc1F: N, 8.552
- Nc1noc(F)c1[NH3+]: N, 8.529